Calculated conformers (gas phase, atoms numbered as in the SMILES, hydrogens last, ±0.004 eV):

**CC[C@@H]1CC[C@@H](C(C)(C)C)C[C@H]1OC**

conformer,shape,energy above the lowest (eV)
1,C1-C2-C3-C4 -66°; C5-C6-C7-C8 -57°; C11-C12-O13-C14 -79°; C2 on C3 equatorial; C7 on C6 equatorial; O13 on C12 equatorial,0.000
2,C1-C2-C3-C4 69°; C5-C6-C7-C8 -176°; C11-C12-O13-C14 -77°; C2 on C3 equatorial; C7 on C6 equatorial; O13 on C12 equatorial,0.016
3,C1-C2-C3-C4 -149°; C5-C6-C7-C8 -176°; C11-C12-O13-C14 -77°; C2 on C3 equatorial; C7 on C6 equatorial; O13 on C12 equatorial,0.051

**CC[C@@H]1CC[C@H](C(C)(C)C)C[C@@H]1OC**

conformer,shape,energy above the lowest (eV)
1,C1-C2-C3-C4 -64°; C5-C6-C7-C8 -64°; C11-C12-O13-C14 171°; C2 on C3 axial; C7 on C6 equatorial; O13 on C12 equatorial,0.000
2,C1-C2-C3-C4 -63°; C5-C6-C7-C8 -63°; C11-C12-O13-C14 76°; C2 on C3 axial; C7 on C6 equatorial; O13 on C12 equatorial,0.020
3,C1-C2-C3-C4 -153°; C5-C6-C7-C8 54°; C11-C12-O13-C14 160°; C2 on C3 axial; C7 on C6 equatorial; O13 on C12 equatorial,0.051
4,C1-C2-C3-C4 -149°; C5-C6-C7-C8 -63°; C11-C12-O13-C14 72°; C2 on C3 axial; C7 on C6 equatorial; O13 on C12 equatorial,0.070
5,C1-C2-C3-C4 72°; C5-C6-C7-C8 175°; C11-C12-O13-C14 162°; C2 on C3 axial; C7 on C6 equatorial; O13 on C12 equatorial,0.173

**CC[C@@H]1CC[C@H](C(C)(C)C)C[C@H]1OC**

conformer,shape,energy above the lowest (eV)
1,C1-C2-C3-C4 -63°; C5-C6-C7-C8 59°; C11-C12-O13-C14 -157°; C2 on C3 axial; C7 on C6 equatorial; O13 on C12 axial,0.000
2,C1-C2-C3-C4 -70°; C5-C6-C7-C8 -72°; C11-C12-O13-C14 -81°,0.112
3,C1-C2-C3-C4 -74°; C5-C6-C7-C8 -73°; C11-C12-O13-C14 -81°,0.145
4,C1-C2-C3-C4 -60°; C5-C6-C7-C8 -53°; C11-C12-O13-C14 -68°,0.154

**O/N=C/N1[C@@H]2[C@H](F)[C@@H]2C[C@H]1F**

conformer,shape,energy above the lowest (eV)
1,H12-O1-N2-C3 -180°; N2-C3-N4-C5 -9°,0.000
2,H12-O1-N2-C3 -177°; N2-C3-N4-C5 173°,0.059

**O/N=C\N1[C@@H]2[C@@H](F)[C@@H]2C[C@H]1F**

conformer,shape,energy above the lowest (eV)
1,H12-O1-N2-C3 180°; N2-C3-N4-C5 26°,0.000
2,H12-O1-N2-C3 177°; N2-C3-N4-C5 -176°,0.027
3,H12-O1-N2-C3 14°; N2-C3-N4-C5 56°,0.252

**CS[C@@](S)(CS(C)(=O)=O)[C@](C)(CCN)[C@@]1(Br)CNCO1**

conformer,shape,energy above the lowest (eV)
1,C1-S2-C3-S4 -168°; S2-C3-S4-H24 57°; S2-C3-C5-S6 -47°; C3-C5-S6-C7 -156°; S2-C3-C10-C11 -82°,0.000
2,C1-S2-C3-S4 -58°; S2-C3-S4-H24 164°; S2-C3-C5-S6 -115°; C3-C5-S6-C7 -171°; S2-C3-C10-C11 70°,0.004
3,C1-S2-C3-S4 -56°; S2-C3-S4-H24 -40°; S2-C3-C5-S6 177°; C3-C5-S6-C7 51°; S2-C3-C10-C11 178°,0.073
4,C1-S2-C3-S4 -60°; S2-C3-S4-H24 168°; S2-C3-C5-S6 -133°; C3-C5-S6-C7 79°; S2-C3-C10-C11 -172°,0.080
5,C1-S2-C3-S4 -15°; S2-C3-S4-H24 174°; S2-C3-C5-S6 -67°; C3-C5-S6-C7 -86°; S2-C3-C10-C11 162°,0.082